Calculated positions (Å), relaxed molecules. Atoms in the order of the SMILES, hydrogens last

# CP(C)/C=N\CO

C1: at (-2.344, 0.141, 0.653)
P2: at (-0.835, -0.443, -0.218)
C3: at (-0.024, -1.337, 1.168)
C4: at (0.085, 1.165, -0.135)
N5: at (1.213, 1.516, -0.601)
C6: at (2.073, 0.633, -1.346)
O7: at (1.699, -0.723, -1.457)
H8: at (-2.912, 0.805, 0.001)
H9: at (-2.108, 0.664, 1.580)
H10: at (-2.973, -0.718, 0.885)
H11: at (0.969, -1.643, 0.855)
H12: at (0.044, -0.718, 2.064)
H13: at (-0.612, -2.227, 1.396)
H14: at (-0.461, 1.954, 0.387)
H15: at (3.040, 0.638, -0.848)
H16: at (2.198, 1.088, -2.330)
H17: at (0.948, -0.795, -2.052)

C4=N5 Z: P2 and C6 on the same side

# Fc1cc(C2CCC2)no1

F1: at (0.092, -4.156, 1.055)
C2: at (0.442, -2.958, 0.670)
C3: at (-0.269, -1.824, 0.521)
C4: at (0.730, -0.908, 0.075)
C5: at (0.568, 0.526, -0.261)
C6: at (-0.101, 1.459, 0.779)
C7: at (-0.807, 2.182, -0.387)
C8: at (-0.544, 0.935, -1.259)
N9: at (1.910, -1.474, -0.020)
O10: at (1.722, -2.818, 0.370)
H11: at (-1.317, -1.670, 0.695)
H12: at (1.533, 0.923, -0.573)
H13: at (-0.813, 0.908, 1.393)
H14: at (0.557, 2.033, 1.426)
H15: at (-0.230, 3.037, -0.733)
H16: at (-1.840, 2.487, -0.241)
H17: at (-0.252, 1.078, -2.297)
H18: at (-1.381, 0.238, -1.216)